Calculated acidities of C=Cc1ncnnc1CN (gas phase, 298.15 K, from a machine-learned potential, ±2 kJ/mol)

ion formed: atom | deprotonation enthalpy (kJ/mol)
C=Cc1ncnnc1C[NH-]: N | 1569.9